**Computed bond lengths and angles (isolated molecules, atoms numbered as in the SMILES, hydrogens last)**

**C1CN[C@@]23OCCC[C@H]2NCC[C@H]3C1**

bond: length (Å)
C1-C2: 1.520
C2-N3: 1.459
N3-C4: 1.436
C4-O5: 1.443
O5-C6: 1.417
C6-C7: 1.521
C7-C8: 1.526
C8-C9: 1.519
C9-N10: 1.450
N10-C11: 1.460
C11-C12: 1.521
C12-C13: 1.530
C13-C14: 1.529
C14-C1: 1.527
C9-C4: 1.535
C13-C4: 1.528

angle: value (degrees)
C2-C1-C14: 110.2
C1-C2-N3: 108.9
C2-N3-C4: 113.9
N3-C4-O5: 113.4
N3-C4-C9: 112.1
N3-C4-C13: 108.5
O5-C4-C9: 107.0
O5-C4-C13: 106.0
C9-C4-C13: 109.6
C4-O5-C6: 112.8
O5-C6-C7: 111.9
C6-C7-C8: 110.5
C7-C8-C9: 109.0
C8-C9-N10: 112.7

**O=S(=O)(c1cnsc1)[C@@H]1CC[C@@]23CCC[C@@H]2C[C@@H]13**

bond: length (Å)
O1=S2: 1.434
S2=O3: 1.434
S2-C4: 1.753
C4:C5: 1.419
C5:N6: 1.317
N6:S7: 1.647
S7:C8: 1.692
S2-C9: 1.774
C9-C10: 1.532
C10-C11: 1.533
C11-C12: 1.533
C12-C13: 1.524
C13-C14: 1.530
C14-C15: 1.533
C15-C16: 1.526
C16-C17: 1.550
C17-C18: 1.544
C8:C4: 1.371
C18-C9: 1.530
C16-C12: 1.569
C18-C12: 1.558

angle: value (degrees)
O1-S2-O3: 120.8
O1-S2-C4: 107.3
O1-S2-C9: 108.7
O3-S2-C4: 107.8
O3-S2-C9: 108.3
C4-S2-C9: 102.5
S2-C4-C5: 125.2
S2-C4-C8: 123.9
C5-C4-C8: 110.9
C4-C5-N6: 115.7
C5-N6-S7: 109.2
N6-S7-C8: 96.0
S7-C8-C4: 108.2
S2-C9-C10: 112.0

**O=S(=O)(c1cnsc1)[C@@H]1CC[C@@]23CCC[C@H]2C[C@H]13**

bond: length (Å)
O1=S2: 1.434
S2=O3: 1.434
S2-C4: 1.752
C4:C5: 1.418
C5:N6: 1.317
N6:S7: 1.647
S7:C8: 1.693
S2-C9: 1.780
C9-C10: 1.584
C10-C11: 1.579
C11-C12: 1.542
C12-C13: 1.536
C13-C14: 1.584
C14-C15: 1.586
C15-C16: 1.516
C16-C17: 1.577
C17-C18: 1.573
C8:C4: 1.371
C18-C9: 1.519
C16-C12: 1.546
C18-C12: 1.542

angle: value (degrees)
O1-S2-O3: 120.5
O1-S2-C4: 106.7
O1-S2-C9: 109.6
O3-S2-C4: 107.9
O3-S2-C9: 107.6
C4-S2-C9: 103.2
S2-C4-C5: 124.5
S2-C4-C8: 124.6
C5-C4-C8: 110.9
C4-C5-N6: 115.8
C5-N6-S7: 109.1
N6-S7-C8: 96.0
S7-C8-C4: 108.2
S2-C9-C10: 110.7

**C=CO[C@@H](/C=C/C(=C)C)C(=C)C**

bond: length (Å)
C1=C2: 1.333
C2-O3: 1.357
O3-C4: 1.425
C4-C5: 1.504
C5=C6: 1.337
C6-C7: 1.461
C7=C8: 1.341
C7-C9: 1.500
C4-C10: 1.510
C10=C11: 1.333
C10-C12: 1.497

angle: value (degrees)
C1-C2-O3: 128.3
C2-O3-C4: 117.2
O3-C4-C5: 112.7
O3-C4-C10: 107.0
C5-C4-C10: 110.5
C4-C5-C6: 124.7
C5-C6-C7: 124.7
C6-C7-C8: 119.6
C6-C7-C9: 118.8
C8-C7-C9: 121.6
C4-C10-C11: 120.0
C4-C10-C12: 116.7
C11-C10-C12: 123.4